# Conformers, computed (isolated molecules, atoms numbered as in the SMILES, hydrogens last, from a machine-learned potential, ±0.4 kJ/mol)

## CP(C)CC(=O)Nc1nc2c(o1)CS[C@@H](OC(F)(F)F)[C@@H]2F

{"conformer": "1", "shape": "C1-P2-C4-C5 -44°; P2-C4-C5-O6 -82°; C4-C5-N7-C8 4°; C5-N7-C8-N9 -1°; S14-C15-O16-C17 -103°", "relative_energy_kj_per_mol": 0.0}
{"conformer": "2", "shape": "C1-P2-C4-C5 -178°; P2-C4-C5-O6 100°; C4-C5-N7-C8 8°; C5-N7-C8-N9 159°; S14-C15-O16-C17 -107°", "relative_energy_kj_per_mol": 8.8}
{"conformer": "3", "shape": "C1-P2-C4-C5 43°; P2-C4-C5-O6 79°; C4-C5-N7-C8 175°; C5-N7-C8-N9 179°; S14-C15-O16-C17 -106°", "relative_energy_kj_per_mol": 9.3}
{"conformer": "4", "shape": "C1-P2-C4-C5 -174°; P2-C4-C5-O6 11°; C4-C5-N7-C8 -3°; C5-N7-C8-N9 -1°; S14-C15-O16-C17 -106°", "relative_energy_kj_per_mol": 9.7}

## CP(C)CC(=O)Oc1nc([N+](=O)[O-])no1

{"conformer": "1", "shape": "C1-P2-C4-C5 -55°; P2-C4-C5-O6 83°; C4-C5-O7-C8 168°; C5-O7-C8-N9 -77°; N9-C10-N11-O12 -180°", "relative_energy_kj_per_mol": 0.0}
{"conformer": "2", "shape": "C1-P2-C4-C5 59°; P2-C4-C5-O6 -81°; C4-C5-O7-C8 -168°; C5-O7-C8-N9 76°; N9-C10-N11-O12 -5°", "relative_energy_kj_per_mol": 0.1}
{"conformer": "3", "shape": "C1-P2-C4-C5 45°; P2-C4-C5-O6 81°; C4-C5-O7-C8 176°; C5-O7-C8-N9 101°; N9-C10-N11-O12 5°", "relative_energy_kj_per_mol": 1.7}
{"conformer": "4", "shape": "C1-P2-C4-C5 75°; P2-C4-C5-O6 -91°; C4-C5-O7-C8 -175°; C5-O7-C8-N9 -105°; N9-C10-N11-O12 176°", "relative_energy_kj_per_mol": 7.6}
{"conformer": "5", "shape": "C1-P2-C4-C5 -78°; P2-C4-C5-O6 116°; C4-C5-O7-C8 -13°; C5-O7-C8-N9 -37°; N9-C10-N11-O12 -164°", "relative_energy_kj_per_mol": 10.7}

## CP(C)CC(=O)Oc1nscc1NO

{"conformer": "1", "shape": "C1-P2-C4-C5 -172°; P2-C4-C5-O6 -82°; C4-C5-O7-C8 -173°; C5-O7-C8-N9 -129°; C11-C12-N13-O14 3°; hydrogen bond N13-H···O6 2.13 Å", "relative_energy_kj_per_mol": 0.0}
{"conformer": "2", "shape": "C1-P2-C4-C5 -165°; P2-C4-C5-O6 104°; C4-C5-O7-C8 176°; C5-O7-C8-N9 131°; C11-C12-N13-O14 -3°; hydrogen bond N13-H···O6 2.08 Å", "relative_energy_kj_per_mol": 1.4}
{"conformer": "3", "shape": "C1-P2-C4-C5 -75°; P2-C4-C5-O6 89°; C4-C5-O7-C8 177°; C5-O7-C8-N9 130°; C11-C12-N13-O14 -3°; hydrogen bond N13-H···O6 2.10 Å", "relative_energy_kj_per_mol": 1.7}
{"conformer": "4", "shape": "C1-P2-C4-C5 74°; P2-C4-C5-O6 -87°; C4-C5-O7-C8 -176°; C5-O7-C8-N9 126°; C11-C12-N13-O14 -5°; hydrogen bond N13-H···O6 2.11 Å", "relative_energy_kj_per_mol": 2.6}
{"conformer": "5", "shape": "C1-P2-C4-C5 -73°; P2-C4-C5-O6 93°; C4-C5-O7-C8 167°; C5-O7-C8-N9 104°; C11-C12-N13-O14 21°", "relative_energy_kj_per_mol": 3.9}